Distorted molecules: calculated positions (Å) and forces (eV/Å, ±0.009); atoms in the order of the SMILES, hydrogens last

**N#Cc1ccc([C@H]2C[C@@H]2/C=C\N)cc1**

Energy above the relaxed shape: 0.293 eV

atom x y z Fx Fy Fz
N1 0.673 -4.357 -3.908 0.005 -0.012 0.001
C2 0.428 -3.564 -3.101 -0.039 0.060 -0.011
C3 0.128 -2.580 -2.102 -0.086 0.219 0.190
C4 -0.705 -1.503 -2.405 -0.814 1.472 0.447
C5 -1.038 -0.489 -1.452 4.187 -5.461 1.466
C6 -0.451 -0.659 -0.146 -0.952 0.837 -1.080
C7 -0.756 0.388 0.851 0.073 -0.033 0.153
C8 -0.767 0.097 2.330 0.003 0.009 0.002
C9 0.340 0.927 1.760 -0.001 0.008 0.018
C10 0.393 2.385 2.026 0.014 0.001 -0.035
C11 0.486 3.294 1.046 -0.007 -0.035 0.031
N12 0.482 3.008 -0.314 0.000 0.005 -0.015
C13 0.383 -1.744 0.143 -0.144 0.040 -0.311
C14 0.672 -2.697 -0.821 -0.007 0.035 0.022
H15 -1.125 -1.415 -3.397 0.053 -0.127 -0.091
H16 -1.631 0.279 -1.671 -2.264 2.920 -0.834
H17 -1.463 1.135 0.515 0.002 0.002 0.012
H18 -0.548 -0.915 2.638 0.003 0.002 -0.001
H19 -1.515 0.605 2.919 -0.006 0.008 0.013
H20 1.291 0.414 1.653 -0.001 0.005 -0.004
H21 0.359 2.731 3.049 -0.010 0.011 0.015
H22 0.506 4.349 1.283 -0.001 0.016 0.000
H23 0.931 3.694 -0.894 0.002 0.006 0.000
H24 0.749 2.069 -0.558 0.003 -0.011 0.001
H25 0.812 -1.853 1.129 -0.028 0.044 0.006
H26 1.315 -3.533 -0.589 0.013 -0.015 0.005

Bond to hydrogen, length, relaxed length, force on H away from its neighbour:
C4–H15 1.081 1.081 0.053
C5–H16 0.995 1.082 3.788
C7–H17 1.082 1.082 -0.004
C8–H18 1.080 1.080 -0.002
C8–H19 1.079 1.079 0.015
C9–H20 1.086 1.086 -0.003
C10–H21 1.080 1.080 0.018
C11–H22 1.081 1.081 0.016
N12–H23 1.004 1.004 0.005
N12–H24 1.006 1.006 0.011
C13–H25 1.081 1.081 -0.010
C14–H26 1.080 1.080 0.020

**CC(=O)C[C@H](O)[C@H](O)C[N+](=O)[O-]**

Energy above the relaxed shape: 0.376 eV

atom x y z Fx Fy Fz
C1 0.313 -0.807 -3.711 3.784 2.119 4.532
C2 -0.427 -0.748 -2.405 0.150 0.071 0.080
O3 -1.522 -1.260 -2.270 -0.034 -0.030 -0.030
C4 0.254 -0.020 -1.270 -0.025 -0.005 0.010
C5 -0.415 -0.265 0.071 -0.011 0.027 0.012
O6 -1.757 0.183 0.076 0.026 -0.002 0.014
C7 0.301 0.490 1.180 0.002 0.001 -0.009
O8 1.639 0.044 1.188 0.004 -0.012 -0.010
C9 -0.396 0.221 2.497 -0.001 -0.014 0.027
N10 0.149 1.059 3.613 0.013 0.006 -0.019
O11 -0.520 1.132 4.625 0.002 -0.001 0.002
O12 1.238 1.604 3.453 -0.014 -0.003 0.009
H13 0.706 0.176 -3.969 0.048 0.007 0.069
H14 1.168 -1.476 -3.604 0.034 0.049 0.068
H15 -0.262 -1.129 -4.401 -3.950 -2.216 -4.737
H16 0.227 1.050 -1.503 0.000 0.001 -0.003
H17 1.305 -0.306 -1.230 -0.004 -0.003 -0.006
H18 -0.366 -1.336 0.299 -0.005 -0.005 -0.002
H19 -2.193 -0.311 -0.628 -0.015 -0.005 -0.014
H20 0.245 1.561 0.959 -0.002 -0.005 0.003
H21 2.089 0.557 1.865 0.007 0.009 0.011
H22 -1.458 0.435 2.449 -0.005 0.007 -0.003
H23 -0.242 -0.810 2.814 -0.002 0.004 -0.002

Bond to hydrogen, length, relaxed length, force on H away from its neighbour:
C1–H13 1.090 1.090 0.007
C1–H14 1.091 1.091 0.003
C1–H15 0.954 1.084 6.554
C4–H16 1.095 1.095 0.002
C4–H17 1.090 1.090 -0.003
C5–H18 1.096 1.096 0.004
O6–H19 0.964 0.964 0.020
C7–H20 1.095 1.095 -0.005
O8–H21 0.961 0.961 0.016
C9–H22 1.084 1.084 0.006
C9–H23 1.090 1.090 -0.005

**CC#CC[C@H](C#N)C(C)C**

Energy above the relaxed shape: 0.354 eV

atom x y z Fx Fy Fz
C1 2.137 -0.993 3.186 0.616 1.197 1.358
C2 0.952 -0.701 2.408 -0.924 0.204 -0.106
C3 -0.083 -0.450 1.830 0.228 -0.177 -0.178
C4 -1.284 -0.170 1.018 1.500 0.072 0.429
C5 -0.978 0.802 -0.116 -1.163 -0.052 -1.113
C6 -2.292 1.069 -0.826 4.404 -0.676 2.180
N7 -3.226 1.272 -1.423 -3.203 0.623 -1.876
C8 0.092 0.319 -1.098 -0.754 -2.027 -0.937
C9 0.407 1.337 -2.150 1.374 -0.441 -0.339
C10 -0.326 -1.031 -1.807 0.798 0.225 1.446
H11 3.005 -0.973 2.535 0.186 -0.167 0.050
H12 2.070 -1.955 3.696 0.015 0.059 -0.169
H13 2.318 -0.196 3.998 -0.372 -1.150 -1.238
H14 -2.013 0.270 1.642 -0.920 0.510 0.758
H15 -1.702 -1.091 0.664 -0.174 -0.481 -0.410
H16 -0.625 1.752 0.261 -0.100 0.260 0.402
H17 0.963 0.097 -0.500 0.339 0.052 0.226
H18 1.224 1.002 -2.836 -0.602 0.138 0.641
H19 0.727 2.243 -1.685 0.247 0.837 0.187
H20 -0.441 1.534 -2.750 -0.941 0.278 -0.634
H21 -1.233 -0.930 -2.354 -0.757 0.272 -0.456
H22 -0.475 -1.838 -1.069 0.105 0.307 -0.255
H23 0.447 -1.368 -2.495 0.100 0.137 0.034

Bond to hydrogen, length, relaxed length, force on H away from its neighbour:
C1–H11 1.085 1.088 0.116
C1–H12 1.091 1.089 -0.132
C1–H13 1.152 1.088 -1.727
C4–H14 1.056 1.091 1.296
C4–H15 1.072 1.090 0.617
C5–H16 1.081 1.093 0.336
C8–H17 1.080 1.092 0.388
C9–H18 1.118 1.089 -0.874
C9–H19 1.067 1.089 0.866
C9–H20 1.057 1.091 1.166
C10–H21 1.064 1.092 0.906
C10–H22 1.104 1.089 -0.409
C10–H23 1.088 1.089 0.007